# Computed reaction enthalpies from bond strengths (gas phase, 298.15 K, bond dissociation enthalpies in kcal/mol, machine-learned potential, ±0.5 kcal/mol)

CC(=O)C1CCOC1=O + hydrogen sulfide, S -> CC(=O)C1CC(S)OC1=O + hydrogen, [H][H]; broken C-H in CC(=O)C1CCOC1=O 98.0, S-H in hydrogen sulfide, S 90.9; formed C-S in CC(=O)C1CC(S)OC1=O 73.4, H-H in hydrogen, [H][H] 104.1; ΔH 188.9 - 177.5 = 11.4 kcal/mol

CCC(Cl)S(C)=O + chlorine, ClCl -> CS(=O)C(Cl)CCCl + hydrogen chloride, Cl; broken C-H in CCC(Cl)S(C)=O 102.3, Cl-Cl in chlorine, ClCl 57.8; formed C-Cl in CS(=O)C(Cl)CCCl 85.3, H-Cl in hydrogen chloride, Cl 103.0; ΔH 160.1 - 188.3 = -28.2 kcal/mol